Reaction enthalpies from bond strengths (computed, isolated molecules, 298.15 K, bond dissociation enthalpies in kcal/mol, from a machine-learned potential, ±0.6 kcal/mol)

COC(=O)c1c[nH]nn1 + [H][H] (hydrogen) -> CO (methanol) + O=Cc1c[nH]nn1
Broken: O-C in COC(=O)c1c[nH]nn1 100.9, H-H in [H][H] (hydrogen) 104.1
Formed: O-H in CO (methanol) 104.7, C-H in O=Cc1c[nH]nn1 92.8
ΔH = 205.0 - 197.5 = 7.5 kcal/mol

COC(=O)c1cc(C(=O)Nc2ccccn2)n[nH]1 + Br (hydrogen bromide) -> CBr (bromomethane) + O=C(Nc1ccccn1)c1cc(C(=O)O)[nH]n1
Broken: C-O in COC(=O)c1cc(C(=O)Nc2ccccn2)n[nH]1 91.3, Br-H in Br (hydrogen bromide) 87.2
Formed: C-Br in CBr (bromomethane) 70.2, O-H in O=C(Nc1ccccn1)c1cc(C(=O)O)[nH]n1 112.7
ΔH = 178.5 - 182.9 = -4.4 kcal/mol